# Bond strengths, calculated (gas phase, 298.15 K, from a machine-learned potential, ±1.9 kJ/mol)

## O=CCC#CCS

bond: radicals formed; bond dissociation enthalpy (kJ/mol)
- C-S: [CH2]C#CCC=O + [SH]; 258
- C-C: [CH]=O + [CH2]C#CCS; 295
- C-H: O=C[CH]C#CCS + [H]; 344
- C-H: O=CCC#C[CH]S + [H]; 350
- S-H: O=CCC#CC[S] + [H]; 367
- C-H: O=[C]CC#CCS + [H]; 376
- C-C: [CH2]C=O + [C]#CCS; 488
- C-C: [C]#CCC=O + [CH2]S; 489

## O=[N+]([O-])CC#CCBr

- C-N: O=[N+][O-] + [CH2]C#CCBr; 184
- C-Br: [CH2]C#CC[N+](=O)[O-] + [Br]; 236
- C-H: O=[N+]([O-])[CH]C#CCBr + [H]; 362
- C-H: O=[N+]([O-])CC#C[CH]Br + [H]; 369
- C-C: [CH2][N+](=O)[O-] + [C]#CCBr; 505
- C-C: [C]#CC[N+](=O)[O-] + [CH2]Br; 515